Calculated bond strengths (isolated molecules, 298.15 K, machine-learned potential, ±0.4 kcal/mol)

ClCC1=CCCC1:

bond: radicals formed; bond dissociation enthalpy (kcal/mol)
- C-Cl: [Cl] (chlorine atom) + [CH2]C1=CCCC1; 70.0
- C-C: [CH2]Cl + [C]1=CCCC1; 103.9
- C-H: Cl[CH]C1=CCCC1 + [H] (hydrogen atom); 84.4
- C-H: ClCC1=[C]CCC1 + [H] (hydrogen atom); 114.3
- C-H: ClCC1=C[CH]CC1 + [H] (hydrogen atom); 83.5
- C-H: ClCC1=CC[CH]C1 + [H] (hydrogen atom); 96.8
- C-H: ClCC1=CCC[CH]1 + [H] (hydrogen atom); 86.2

FC(F)(F)C1C=CCC1:

- C-F: [F] (fluorine atom) + F[C](F)C1C=CCC1; 128.0
- C-C: F[C](F)F + [CH]1C=CCC1; 85.9
- C-H: FC(F)(F)[C]1C=CCC1 + [H] (hydrogen atom); 85.6
- C-H: FC(F)(F)C1[C]=CCC1 + [H] (hydrogen atom); 115.3
- C-H: FC(F)(F)C1C=[C]CC1 + [H] (hydrogen atom); 114.3
- C-H: FC(F)(F)C1C=C[CH]C1 + [H] (hydrogen atom); 84.8
- C-H: FC(F)(F)C1[CH]CC=C1 + [H] (hydrogen atom); 97.9

FC1C=CCC1:

- C-F: [F] (fluorine atom) + [CH]1C=CCC1; 99.6
- C-H: F[C]1C=CCC1 + [H] (hydrogen atom); 87.1
- C-H: FC1[C]=CCC1 + [H] (hydrogen atom); 115.3
- C-H: FC1C=[C]CC1 + [H] (hydrogen atom); 113.7
- C-H: FC1C=C[CH]C1 + [H] (hydrogen atom); 85.5
- C-H: FC1[CH]CC=C1 + [H] (hydrogen atom); 98.3